Computed geometry and vibrations (isolated molecules, Å, at the energy minimum)

N#C[C@H]1CC[C@H]1C1CCC1, C9H13N

Vibrational wavenumbers, cm⁻¹: 77, 89, 108, 147, 179, 216, 303, 364, 401, 530, 570, 604, 675, 762, 769, 790, 900, 905, 938, 942, 955, 960, 964, 1000, 1018, 1050, 1076, 1111, 1127, 1174, 1207, 1225, 1229, 1255, 1259, 1261, 1264, 1274, 1281, 1285, 1289, 1318, 1356, 1418, 1484, 1488, 1491, 1507, 1518, 2284, 3035, 3050, 3055, 3066, 3070, 3074, 3087, 3093, 3112, 3126, 3127, 3139, 3150
Zero-point energy: 126.6 kcal/mol
Entropy at 298.15 K (vibrations below 60 cm^-1 counted as 60): 402.2 J/(mol K)
Rotational constants (GHz): 1.924, 1.116, 0.774

23
N#C[C@H]1CC[C@H]1C1CCC1
H 1.666 -0.824 1.974
C 0.224 -1.049 -2.254
C 0.056 -1.848 -0.943
H -0.162 2.449 0.753
H -1.865 -0.403 -2.126
H 0.962 -2.192 -0.450
H 1.577 1.648 2.372
C 0.713 -0.306 1.898
C -0.889 -0.091 -1.759
C 0.618 1.138 2.440
H 0.040 -1.560 -3.194
H 1.183 -0.541 -2.303
H -0.071 -0.937 2.321
H 0.211 1.279 3.438
C -0.644 -0.619 -0.311
C -0.284 1.484 1.235
N -0.548 2.461 -2.198
C -0.719 1.332 -2.010
H -0.625 -2.688 -1.067
H -1.338 1.336 1.478
C 0.282 0.237 0.516
H -1.554 -0.823 0.254
H 1.166 0.516 -0.064

FC(F)(F)C/C=C/CS, C5H7F3S

Vibrational wavenumbers, cm⁻¹: 31, 50, 107, 116, 201, 243, 296, 320, 355, 403, 499, 542, 580, 648, 715, 796, 823, 866, 925, 986, 1010, 1079, 1101, 1143, 1184, 1216, 1269, 1286, 1308, 1335, 1348, 1407, 1476, 1479, 1725, 2704, 3062, 3065, 3118, 3126, 3156, 3162
Zero-point energy: 71.9 kcal/mol
Entropy at 298.15 K (vibrations below 60 cm^-1 counted as 60): 415.6 J/(mol K)
Rotational constants (GHz): 3.176, 0.503, 0.480

16
FC(F)(F)C/C=C/CS
F -2.312 -0.667 1.698
H -0.583 1.159 0.704
H -0.495 0.728 -2.938
S 0.714 1.262 -3.142
H 0.359 2.441 -1.060
F -1.404 -2.576 2.121
C 0.012 -0.866 1.359
H 2.050 2.079 -1.407
H 1.638 -0.355 -0.757
C 0.963 0.462 -0.523
C 0.099 0.345 0.485
F -1.664 -1.934 0.082
H 0.741 -1.617 1.061
C -1.348 -1.513 1.310
C 1.042 1.664 -1.398
H 0.190 -0.612 2.404

FC(F)(F)C/C=C\CS, C5H7F3S

Vibrational wavenumbers, cm⁻¹: 24, 51, 75, 146, 238, 253, 277, 369, 381, 477, 527, 544, 576, 644, 708, 774, 814, 862, 938, 975, 1006, 1020, 1079, 1146, 1183, 1216, 1269, 1283, 1292, 1319, 1384, 1439, 1477, 1496, 1713, 2710, 3074, 3081, 3132, 3144, 3166, 3186
Zero-point energy: 72.1 kcal/mol
Entropy at 298.15 K (vibrations below 60 cm^-1 counted as 60): 411.7 J/(mol K)
Rotational constants (GHz): 2.443, 0.707, 0.632

16
FC(F)(F)C/C=C\CS
H 1.391 0.697 1.989
H -0.002 -1.190 -0.984
H 2.953 0.465 0.083
C -0.667 -1.155 -0.124
S 1.743 2.360 -0.568
H -0.560 -0.627 2.005
F -2.827 -0.361 0.404
C 1.894 0.597 -0.136
H 0.417 2.343 -0.743
H 1.658 -0.009 -1.006
F -2.492 -1.074 -1.602
H -0.962 -2.177 0.111
C -1.916 -0.441 -0.573
F -1.657 0.810 -0.976
C -0.040 -0.493 1.065
C 1.067 0.254 1.056